Computed electron affinities of radicals (gas phase, 298.15 K, from a machine-learned potential, ±2 kJ/mol)

radical	anion	electron affinity (kJ/mol)
CC(CC[O])C(F)(F)F	CC(CC[O-])C(F)(F)F	219.9
[O]CCC=CC(=O)O	O=C(O)C=CCC[O-]	220.6
C=C(c1cc(C=O)cc([N]OC#N)c1)C(F)(F)F	C=C(c1cc(C=O)cc([N-]OC#N)c1)C(F)(F)F	298.9
[O]C(=O)C=CCCO	O=C([O-])C=CCCO	375.7